Geometry and vibrations of CS(=O)(=O)[C@@H]1CCCCC[C@H]2CNCC[C@@H]21, C12H23NO2S (computed, gas phase, Å, at the energy minimum)

39
CS(=O)(=O)[C@@H]1CCCCC[C@H]2CNCC[C@@H]21
C 2.319 -0.369 3.007
S 1.784 -1.330 1.618
O 2.909 -1.481 0.736
O 1.127 -2.497 2.135
C 0.604 -0.239 0.819
C -0.675 -0.084 1.658
C -1.001 1.365 2.015
C -1.344 2.311 0.862
C -0.198 2.606 -0.117
C -0.162 1.759 -1.403
C -0.589 0.290 -1.354
C -0.790 -0.194 -2.790
N -1.304 -1.554 -2.807
C -0.337 -2.475 -2.227
C -0.107 -2.110 -0.772
C 0.383 -0.664 -0.641
H 3.021 -1.003 3.543
H 2.813 0.531 2.654
H 1.467 -0.136 3.640
H 1.158 0.699 0.812
H -0.586 -0.662 2.579
H -1.511 -0.533 1.120
H -1.844 1.357 2.710
H -0.155 1.789 2.566
H -1.661 3.253 1.312
H -2.213 1.933 0.318
H -0.276 3.647 -0.437
H 0.751 2.549 0.418
H -0.833 2.243 -2.118
H 0.837 1.824 -1.843
H -1.566 0.214 -0.871
H -1.508 0.456 -3.291
H 0.172 -0.104 -3.324
H -1.514 -1.826 -3.758
H -0.728 -3.489 -2.300
H 0.628 -2.447 -2.756
H 0.619 -2.796 -0.338
H -1.044 -2.239 -0.224
H 1.351 -0.592 -1.147

Frequencies (harmonic, cm-1): 61, 73, 103, 107, 146, 178, 188, 203, 229, 236, 247, 263, 315, 330, 337, 362, 374, 400, 424, 449, 464, 491, 514, 524, 568, 658, 723, 757, 776, 795, 812, 833, 858, 882, 900, 930, 936, 966, 975, 976, 989, 1001, 1040, 1055, 1078, 1090, 1096, 1128, 1133, 1160, 1164, 1165, 1179, 1192, 1202, 1235, 1249, 1260, 1271, 1284, 1292, 1314, 1317, 1327, 1346, 1348, 1355, 1362, 1366, 1376, 1389, 1394, 1396, 1404, 1410, 1416, 1431, 1461, 1463, 1480, 1485, 1487, 1490, 1499, 1503, 1513, 1514, 1523, 2918, 2938, 3005, 3012, 3022, 3028, 3036, 3043, 3048, 3051, 3055, 3060, 3066, 3069, 3073, 3075, 3088, 3090, 3095, 3112, 3166, 3173, 3534
Zero-point energy: 9.531 eV
Entropy at 298.15 K (vibrations below 60 cm^-1 counted as 60): 514.5 J/(mol K)
Rotational constants (GHz): 0.594, 0.435, 0.302